A molecule relaxed and distorted, calculated positions (Å). Atoms in the order of the SMILES, hydrogens last

# C#CCC/C(=N\CO)OC

Relaxed:
Positions:
C1 -2.677 -1.077 -1.185
C2 -1.916 -0.177 -1.436
C3 -0.960 0.892 -1.717
C4 0.445 0.567 -1.191
C5 0.459 0.428 0.306
N6 0.656 -0.603 1.021
C7 0.902 -1.857 0.338
O8 2.202 -1.917 -0.219
O9 0.216 1.621 0.879
C10 0.142 1.618 2.305
H11 -3.357 -1.863 -0.967
H12 -1.311 1.819 -1.263
H13 -0.910 1.055 -2.793
H14 1.114 1.386 -1.454
H15 0.829 -0.338 -1.653
H16 0.761 -2.656 1.065
H17 0.214 -2.021 -0.491
H18 2.824 -1.759 0.497
H19 -0.084 2.643 2.583
H20 1.088 1.299 2.734
H21 -0.640 0.943 2.641

2.716 eV higher:
Positions:
C1 -2.646 -1.052 -1.069
C2 -1.801 -0.186 -1.453
C3 -0.804 0.939 -1.754
C4 0.404 0.558 -1.151
C5 0.401 0.395 0.376
N6 0.647 -0.711 1.006
C7 0.846 -1.949 0.303
O8 2.230 -1.983 -0.277
O9 0.206 1.642 0.826
C10 0.183 1.631 2.305
H11 -3.340 -1.841 -0.871
H12 -1.349 1.721 -1.197
H13 -0.919 1.137 -2.727
H14 1.146 1.289 -1.394
H15 0.821 -0.325 -1.758
H16 0.735 -2.623 1.061
H17 0.279 -2.092 -0.411
H18 2.893 -1.795 0.460
H19 0.026 2.602 2.622
H20 1.009 1.377 2.785
H21 -0.620 0.930 2.644